Conformers, calculated (gas phase, atoms numbered as in the SMILES, hydrogens last, ±0.004 eV)

COc1ccc(/C=C\C=N/OC(C)=O)cc1

| conformer | shape | ΔE (eV) |
| --- | --- | --- |
| 1 | C1-O2-C3-C4 179°; C5-C6-C7-C8 145°; C7-C8-C9-N10 171°; C9-N10-O11-C12 178°; N10-O11-C12-C13 0° | 0.000 |
| 2 | C1-O2-C3-C4 180°; C5-C6-C7-C8 -37°; C7-C8-C9-N10 171°; C9-N10-O11-C12 178°; N10-O11-C12-C13 0° | 0.004 |
| 3 | C1-O2-C3-C4 0°; C5-C6-C7-C8 37°; C7-C8-C9-N10 -169°; C9-N10-O11-C12 -179°; N10-O11-C12-C13 179° | 0.034 |
| 4 | C1-O2-C3-C4 0°; C5-C6-C7-C8 144°; C7-C8-C9-N10 171°; C9-N10-O11-C12 175°; N10-O11-C12-C13 178° | 0.042 |

COc1ccc(/C=C\C=N\OC(C)=O)cc1

| conformer | shape | ΔE (eV) |
| --- | --- | --- |
| 1 | C1-O2-C3-C4 -2°; C5-C6-C7-C8 39°; C7-C8-C9-N10 -175°; C9-N10-O11-C12 177°; N10-O11-C12-C13 -1° | 0.000 |
| 2 | C1-O2-C3-C4 -179°; C5-C6-C7-C8 -38°; C7-C8-C9-N10 176°; C9-N10-O11-C12 -178°; N10-O11-C12-C13 1° | 0.007 |
| 3 | C1-O2-C3-C4 1°; C5-C6-C7-C8 -40°; C7-C8-C9-N10 174°; C9-N10-O11-C12 -178°; N10-O11-C12-C13 -179° | 0.020 |
| 4 | C1-O2-C3-C4 1°; C5-C6-C7-C8 -142°; C7-C8-C9-N10 -174°; C9-N10-O11-C12 -176°; N10-O11-C12-C13 -177° | 0.023 |

COc1ccc(/C=C/C=N/S(C)(=O)=O)cc1

| conformer | shape | ΔE (eV) |
| --- | --- | --- |
| 1 | C1-O2-C3-C4 0°; C5-C6-C7-C8 -180°; C7-C8-C9-N10 -180°; C9-N10-S11-C12 129° | 0.000 |
| 2 | C1-O2-C3-C4 -180°; C5-C6-C7-C8 -178°; C7-C8-C9-N10 -179°; C9-N10-S11-C12 -127° | 0.009 |

COc1ccc(/C=C\C=N/S(C)(=O)=O)cc1

| conformer | shape | ΔE (eV) |
| --- | --- | --- |
| 1 | C1-O2-C3-C4 -180°; C5-C6-C7-C8 145°; C7-C8-C9-N10 167°; C9-N10-S11-C12 -180° | 0.000 |
| 2 | C1-O2-C3-C4 1°; C5-C6-C7-C8 146°; C7-C8-C9-N10 169°; C9-N10-S11-C12 -178° | 0.006 |

COc1ccc(/C=C\C=N\S(C)(=O)=O)cc1

| conformer | shape | ΔE (eV) |
| --- | --- | --- |
| 1 | C1-O2-C3-C4 -179°; C5-C6-C7-C8 146°; C7-C8-C9-N10 172°; C9-N10-S11-C12 -128° | 0.000 |
| 2 | C1-O2-C3-C4 2°; C5-C6-C7-C8 -35°; C7-C8-C9-N10 172°; C9-N10-S11-C12 133° | 0.006 |
| 3 | C1-O2-C3-C4 179°; C5-C6-C7-C8 -146°; C7-C8-C9-N10 -174°; C9-N10-S11-C12 -137° | 0.007 |
| 4 | C1-O2-C3-C4 0°; C5-C6-C7-C8 149°; C7-C8-C9-N10 172°; C9-N10-S11-C12 131° | 0.017 |

COc1ccc(/C=C/C=N\[N+](=O)[O-])cc1

| conformer | shape | ΔE (eV) |
| --- | --- | --- |
| 1 | C1-O2-C3-C4 179°; C5-C6-C7-C8 0°; C7-C8-C9-N10 180°; C9-N10-N11-O12 94° | 0.000 |
| 2 | C1-O2-C3-C4 179°; C5-C6-C7-C8 -179°; C7-C8-C9-N10 -179°; C9-N10-N11-O12 -94° | 0.004 |
| 3 | C1-O2-C3-C4 -179°; C5-C6-C7-C8 -10°; C7-C8-C9-N10 -32°; C9-N10-N11-O12 -85° | 0.190 |